Computed positions (Å), relaxed molecules. Atoms in the order of the SMILES, hydrogens last

C=C(C)C[C@@H](CN)Oc1ccccc1

atom x y z
C1 -2.035 -2.977 -0.833
C2 -1.809 -1.667 -0.701
C3 -2.925 -0.684 -0.500
C4 -0.415 -1.106 -0.746
C5 0.101 -0.722 0.642
C6 0.459 -1.926 1.494
N7 1.496 -2.722 0.850
O8 1.308 0.038 0.533
C9 1.233 1.347 0.174
C10 0.049 2.054 -0.024
C11 0.106 3.404 -0.370
C12 1.322 4.053 -0.523
C13 2.501 3.337 -0.323
C14 2.460 1.996 0.022
H15 -1.219 -3.669 -0.985
H16 -3.038 -3.380 -0.796
H17 -2.936 0.051 -1.306
H18 -3.893 -1.181 -0.471
H19 -2.804 -0.130 0.434
H20 -0.400 -0.216 -1.379
H21 0.278 -1.833 -1.165
H22 -0.642 -0.135 1.188
H23 0.738 -1.559 2.487
H24 -0.437 -2.539 1.601
H25 1.712 -3.534 1.412
H26 2.344 -2.176 0.781
H27 -0.914 1.577 0.078
H28 -0.819 3.944 -0.525
H29 1.354 5.098 -0.794
H30 3.458 3.827 -0.436
H31 3.367 1.430 0.181

Bonds of each atom but hydrogen, with their lengths:
C1: C2 1.336, H15 1.081, H16 1.082
C2: C1 1.336, C3 1.501, C4 1.503
C3: C2 1.501, H17 1.091, H18 1.089, H19 1.093
C4: C2 1.503, C5 1.530, H20 1.092, H21 1.088
C5: C4 1.530, C6 1.518, O8 1.430, H22 1.093
C6: C5 1.518, N7 1.457, H23 1.095, H24 1.091
N7: C6 1.457, H25 1.011, H26 1.011
O8: C5 1.430, C9 1.359
C9: O8 1.359, C10 1.393, C14 1.396
C10: C9 1.393, C11 1.395, H27 1.079
C11: C10 1.395, C12 1.387, H28 1.082
C12: C11 1.387, C13 1.394, H29 1.080
C13: C12 1.394, C14 1.385, H30 1.081
C14: C9 1.396, C13 1.385, H31 1.081

Angles: C1–C2–C3 122°, C1–C2–C4 121°, C3–C2–C4 117°, C2–C4–C5 112°, C4–C5–C6 113°, C4–C5–O8 110°, C6–C5–O8 105°, C5–C6–N7 111°, C5–O8–C9 119°, O8–C9–C10 125°, O8–C9–C14 115°, C10–C9–C14 120°, C9–C10–C11 119°, C10–C11–C12 121°, C11–C12–C13 119°, C12–C13–C14 121°, C9–C14–C13 120°

C#C[C@@H](/C=C\C(C)=O)OC=C

atom x y z
C1 0.491 -0.918 -2.771
C2 0.403 -0.880 -1.571
C3 0.262 -0.845 -0.109
C4 -1.179 -0.652 0.267
C5 -1.798 0.516 0.471
C6 -1.148 1.847 0.365
C7 -1.950 3.010 0.884
O8 -0.039 1.993 -0.109
O9 0.640 -2.084 0.482
C10 1.975 -2.334 0.550
C11 2.974 -1.589 0.076
H12 0.584 -0.947 -3.828
H13 0.874 -0.037 0.290
H14 -1.731 -1.577 0.376
H15 -2.842 0.506 0.757
H16 -2.888 3.088 0.330
H17 -2.208 2.848 1.930
H18 -1.382 3.928 0.778
H19 2.148 -3.266 1.066
H20 3.982 -1.936 0.235
H21 2.831 -0.671 -0.469

Bonds of each atom but hydrogen, with their lengths:
C1: C2 1.204, H12 1.061
C2: C1 1.204, C3 1.469
C3: C2 1.469, C4 1.502, O9 1.424, H13 1.089
C4: C3 1.502, C5 1.338, H14 1.083
C5: C4 1.338, C6 1.485, H15 1.083
C6: C5 1.485, C7 1.505, O8 1.215
C7: C6 1.505, H16 1.092, H17 1.089, H18 1.085
O8: C6 1.215
O9: C3 1.424, C10 1.360
C10: O9 1.360, C11 1.333, H19 1.079
C11: C10 1.333, H20 1.078, H21 1.077

Angles: C1–C2–C3 179°, C2–C3–C4 110°, C2–C3–O9 112°, C4–C3–O9 105°, C3–C4–C5 126°, C4–C5–C6 125°, C5–C6–C7 116°, C5–C6–O8 122°, C7–C6–O8 122°, C3–O9–C10 116°, O9–C10–C11 128°

C=C(CO/C=C\C(F)(F)F)C(F)F

atom x y z
C1 -0.382 -1.715 -0.503
C2 -0.486 -1.373 0.779
C3 -0.614 0.042 1.266
O4 -0.418 0.985 0.225
C5 0.869 1.238 -0.076
C6 1.229 1.873 -1.191
C7 0.253 2.299 -2.233
F8 0.891 2.858 -3.269
F9 -0.634 3.194 -1.787
F10 -0.457 1.268 -2.722
C11 -0.481 -2.421 1.839
F12 0.601 -2.261 2.653
F13 -1.577 -2.290 2.637
H14 -0.379 -0.971 -1.285
H15 -0.300 -2.754 -0.788
H16 -1.617 0.220 1.649
H17 0.092 0.227 2.079
H18 1.606 0.917 0.652
H19 2.267 2.099 -1.370
H20 -0.462 -3.434 1.443

Bonds of each atom but hydrogen, with their lengths:
C1: C2 1.331, H14 1.079, H15 1.080
C2: C1 1.331, C3 1.502, C11 1.491
C3: C2 1.502, O4 1.418, H16 1.088, H17 1.093
O4: C3 1.418, C5 1.346
C5: O4 1.346, C6 1.333, H18 1.085
C6: C5 1.333, C7 1.490, H19 1.077
C7: C6 1.490, F8 1.339, F9 1.337, F10 1.344
F8: C7 1.339
F9: C7 1.337
F10: C7 1.344
C11: C2 1.491, F12 1.363, F13 1.362, H20 1.088
F12: C11 1.363
F13: C11 1.362

Angles: C1–C2–C3 124°, C1–C2–C11 120°, C3–C2–C11 116°, C2–C3–O4 112°, C3–O4–C5 115°, O4–C5–C6 122°, C5–C6–C7 123°, C6–C7–F8 110°, C6–C7–F9 113°, C6–C7–F10 112°, F8–C7–F9 107°, F8–C7–F10 107°, F9–C7–F10 107°, C2–C11–F12 110°, C2–C11–F13 110°, F12–C11–F13 106°